Distorted molecules: computed positions (Å), displacements from the relaxed shape (Å), forces (eV/Å, ±0.009) and work on the way back, half of force times distance (eV); atoms in the order of the SMILES, hydrogens last

## CCC[C@@H](O)[C@H](O)OC(C)=O

{"atoms": ["C", "C", "C", "C", "O", "C", "O", "O", "C", "C", "O", "H", "H", "H", "H", "H", "H", "H", "H", "H", "H", "H", "H", "H", "H"],
 "positions": [[-0.685, -3.603, 0.436], [-1.285, -2.235, 0.723], [-0.275, -1.116, 0.517], [-0.93, 0.269, 0.717], [-1.297, 0.307, 2.117], [0.143, 1.367, 0.549], [-0.472, 2.568, 0.88], [0.507, 1.337, -0.84], [1.463, 2.219, -1.182], [1.819, 2.109, -2.63], [1.952, 2.997, -0.397], [0.167, -3.797, 1.088], [-0.336, -3.668, -0.595], [-1.414, -4.397, 0.593], [-2.145, -2.065, 0.07], [-1.658, -2.195, 1.746], [0.11, -1.146, -0.504], [0.574, -1.259, 1.192], [-1.703, 0.434, 0.089], [-1.556, 1.216, 2.291], [1.049, 1.21, 1.138], [0.22, 3.238, 0.894], [2.592, 2.83, -2.869], [2.164, 1.101, -2.846], [0.933, 2.293, -3.234]],
 "displacements": [[0.0, 0.0, 0.0], [0.0, 0.0, 0.0], [0.0, 0.0, 0.0], [-0.067, 0.014, -0.054], [0.0, 0.0, 0.0], [0.0, 0.0, 0.0], [0.0, 0.0, 0.0], [0.0, 0.0, 0.0], [0.0, 0.0, 0.0], [0.0, 0.0, 0.0], [0.0, 0.0, 0.0], [0.0, 0.0, 0.0], [0.0, 0.0, 0.0], [0.0, 0.0, 0.0], [0.0, 0.0, 0.0], [0.0, 0.0, 0.0], [0.0, 0.0, 0.0], [0.0, 0.0, 0.0], [0.0, 0.0, 0.0], [0.0, 0.0, 0.0], [0.0, 0.0, 0.0], [0.0, 0.0, 0.0], [0.0, 0.0, 0.0], [0.0, 0.0, 0.0], [0.0, 0.0, 0.0]],
 "forces": [[-0.032, -0.031, 0.001], [0.04, -0.069, -0.027], [-0.721, 0.432, -0.403], [4.707, -1.055, 3.694], [-0.307, 0.095, -0.897], [-0.975, -0.222, -0.362], [0.123, 0.14, -0.001], [0.157, 0.132, -0.116], [-0.017, -0.005, 0.013], [0.005, 0.006, -0.028], [-0.013, -0.024, -0.009], [0.0, -0.003, 0.0], [0.004, 0.002, 0.008], [0.018, -0.003, 0.001], [-0.001, -0.014, -0.004], [0.003, 0.005, -0.006], [0.034, -0.103, -0.032], [-0.132, 0.283, 0.036], [-2.669, 0.575, -2.015], [-0.04, 0.039, 0.091], [-0.176, -0.199, 0.032], [-0.019, 0.024, 0.018], [-0.002, 0.004, 0.0], [-0.004, -0.004, -0.002], [0.015, -0.005, 0.009]],
 "work": [[0.0], [0.0], [0.0], [0.265], [0.0], [0.0], [0.0], [0.0], [0.0], [0.0], [0.0], [0.0], [0.0], [0.0], [0.0], [0.0], [0.0], [0.0], [0.0], [0.0], [0.0], [0.0], [0.0], [0.0], [0.0]]}

Sum of the work: 0.265 eV. Energy above the relaxed shape: 0.254 eV

## O=C(O)CC1=NCCO1

{"atoms": ["O", "C", "O", "C", "C", "N", "C", "C", "O", "H", "H", "H", "H", "H", "H", "H"],
 "positions": [[2.117, 3.086, -0.444], [1.288, 2.189, 0.015], [0.874, 2.246, 1.178], [1.095, 0.992, -0.912], [0.081, 0.058, -0.334], [-0.391, -0.045, 0.849], [-1.171, -1.214, 0.907], [-0.979, -1.914, -0.363], [-0.199, -1.028, -1.172], [0.278, 1.467, 1.424], [0.575, 1.479, -1.751], [1.978, 0.518, -1.185], [-2.231, -1.001, 1.112], [-0.934, -1.832, 1.914], [-1.889, -2.134, -0.945], [-0.408, -2.895, -0.233]],
 "displacements": [[0.008, 0.017, -0.019], [-0.094, -0.028, 0.005], [-0.005, -0.025, -0.06], [0.078, -0.032, -0.04], [-0.035, 0.077, -0.022], [0.006, -0.019, -0.002], [0.063, 0.012, -0.041], [0.014, 0.042, 0.022], [-0.031, 0.012, -0.028], [-0.034, -0.015, 0.027], [0.004, 0.06, 0.034], [0.027, -0.036, -0.004], [0.042, -0.071, 0.032], [0.002, -0.014, 0.105], [0.01, 0.003, 0.01], [0.03, -0.012, 0.038]],
 "forces": [[-3.502, -3.144, 1.599], [6.789, 3.163, -5.46], [-2.488, -0.493, 4.102], [-4.112, 2.063, 1.361], [0.7, -2.713, -0.764], [0.953, 2.078, -0.524], [-1.805, -1.585, 4.528], [0.601, -2.944, -1.864], [0.348, 1.408, 0.676], [0.538, 0.495, -0.397], [0.612, -0.5, -0.273], [1.493, -0.697, -0.448], [0.235, 0.388, -0.311], [0.022, 1.128, -2.411], [0.253, 0.069, 0.511], [-0.64, 1.285, -0.324]],
 "work": [[0.056], [0.377], [0.111], [0.221], [0.108], [0.016], [0.159], [0.078], [0.006], [0.018], [0.018], [-0.034], [0.014], [0.134], [-0.004], [0.023]]}

Sum of the work: 1.303 eV. Energy above the relaxed shape: 1.328 eV

## COC(=O)c1cccc(/C=C/c2ccco2)c1

{"atoms": ["C", "O", "C", "O", "C", "C", "C", "C", "C", "C", "C", "C", "C", "C", "C", "O", "C", "H", "H", "H", "H", "H", "H", "H", "H", "H", "H", "H", "H"],
 "positions": [[5.489, -0.621, -1.277], [4.071, -0.938, -1.556], [3.218, -0.409, -0.763], [3.501, 0.365, 0.115], [1.795, -0.878, -1.122], [1.555, -1.837, -2.118], [0.21, -2.162, -2.398], [-0.777, -1.575, -1.647], [-0.556, -0.705, -0.615], [-1.672, -0.108, 0.112], [-1.652, 0.836, 1.068], [-2.768, 1.343, 1.743], [-2.914, 2.309, 2.679], [-4.254, 2.447, 2.978], [-4.905, 1.538, 2.17], [-3.973, 0.858, 1.458], [0.76, -0.292, -0.357], [6.038, -1.118, -1.971], [5.595, 0.474, -1.34], [5.731, -0.92, -0.22], [2.436, -2.214, -2.703], [0.044, -2.888, -3.126], [-1.803, -1.917, -1.84], [-2.667, -0.518, -0.135], [-0.714, 1.273, 1.351], [-2.046, 2.882, 3.14], [-4.762, 3.105, 3.699], [-5.971, 1.228, 2.075], [1.033, 0.399, 0.445]],
 "displacements": [[0.023, -0.02, -0.031], [-0.051, 0.053, -0.009], [0.022, 0.018, -0.009], [0.034, 0.014, -0.013], [-0.022, -0.011, -0.032], [-0.006, -0.039, -0.018], [-0.04, 0.01, -0.039], [0.015, 0.044, -0.022], [-0.004, -0.024, 0.0], [0.017, 0.016, -0.004], [-0.023, -0.002, 0.014], [0.008, -0.025, 0.001], [-0.019, -0.032, -0.012], [0.034, -0.001, -0.013], [0.004, 0.003, -0.035], [0.035, -0.008, 0.021], [-0.012, 0.026, 0.0], [-0.046, -0.015, 0.01], [0.022, -0.003, -0.017], [-0.001, -0.006, 0.02], [0.056, 0.004, -0.039], [0.006, 0.005, 0.008], [0.01, -0.005, -0.004], [-0.006, 0.009, 0.005], [-0.029, -0.011, 0.012], [0.039, -0.024, 0.023], [-0.001, -0.005, 0.005], [-0.035, -0.021, -0.002], [0.012, 0.006, 0.028]],
 "forces": [[-2.438, 1.842, 3.019], [3.089, -1.218, -1.487], [-2.479, 0.363, 0.532], [-0.218, 0.229, 0.463], [0.509, 0.853, 1.09], [0.337, 0.477, -0.414], [2.381, 0.827, 1.074], [-1.758, -1.482, -0.729], [0.74, 1.945, 1.034], [-1.427, -0.764, -0.12], [1.49, -0.544, -0.766], [-0.502, 0.403, 0.509], [3.478, 1.752, 1.351], [-2.621, -0.007, 0.247], [-0.521, 0.109, 0.745], [-1.619, -0.867, -0.974], [0.672, -1.019, -0.615], [1.424, -1.426, -1.934], [0.106, -0.558, -0.06], [-0.249, 0.177, -1.161], [-1.244, 0.204, 0.688], [-0.67, -0.923, -1.09], [0.31, 0.367, 0.092], [0.565, 0.199, 0.032], [0.318, 0.207, 0.182], [-1.402, -0.857, -0.748], [0.538, -0.385, -0.534], [1.334, 0.312, -0.029], [-0.146, -0.216, -0.4]],
 "work": [[0.093], [0.104], [0.026], [0.005], [0.028], [0.007], [0.064], [0.038], [0.025], [0.018], [0.022], [0.007], [0.069], [0.046], [0.014], [0.035], [0.017], [0.032], [-0.003], [0.012], [0.048], [0.009], [0.0], [0.001], [0.005], [0.026], [0.001], [0.027], [0.007]]}

Sum of the work: 0.782 eV. Energy above the relaxed shape: 0.773 eV

## C=C[C@@H](C[C@H](C=C)OC(C)=O)OC(C)=O

{"atoms": ["C", "C", "C", "C", "C", "C", "C", "O", "C", "C", "O", "O", "C", "C", "O", "H", "H", "H", "H", "H", "H", "H", "H", "H", "H", "H", "H", "H", "H", "H", "H"],
 "positions": [[-3.031, -2.129, -1.093], [-1.817, -1.878, -1.429], [-0.785, -0.947, -0.657], [-0.411, 0.087, -1.721], [0.515, 1.058, -0.807], [1.029, 2.151, -1.812], [2.385, 2.375, -1.973], [1.57, 0.345, -0.202], [1.744, 0.646, 1.102], [2.768, -0.325, 1.661], [1.026, 1.415, 1.684], [-1.483, -0.387, 0.369], [-1.028, -0.775, 1.572], [-1.826, -0.02, 2.716], [-0.171, -1.703, 1.821], [-3.636, -2.783, -1.723], [-3.468, -1.688, -0.222], [-1.372, -2.344, -2.361], [-0.019, -1.588, -0.297], [0.23, -0.365, -2.437], [-1.211, 0.63, -2.028], [-0.118, 1.645, -0.175], [0.381, 2.718, -2.375], [2.647, 3.172, -2.676], [3.204, 1.817, -1.438], [2.255, -1.232, 1.831], [3.565, -0.385, 0.924], [3.152, 0.086, 2.649], [-1.791, -0.496, 3.678], [-1.275, 0.845, 2.864], [-2.881, 0.162, 2.418]],
 "displacements": [[0.016, 0.052, 0.008], [-0.028, 0.046, 0.023], [0.073, 0.062, 0.065], [-0.055, -0.029, -0.102], [0.007, -0.064, 0.063], [-0.047, -0.004, -0.023], [0.013, -0.023, -0.008], [0.01, -0.051, 0.014], [0.016, 0.031, -0.004], [-0.014, -0.036, -0.004], [-0.057, 0.009, -0.061], [0.037, 0.022, -0.033], [0.098, 0.036, -0.06], [-0.004, 0.002, 0.021], [0.126, -0.041, -0.008], [0.02, 0.074, -0.042], [0.022, 0.037, 0.005], [-0.008, 0.049, -0.029], [-0.011, -0.01, 0.051], [0.013, -0.041, 0.0], [-0.005, -0.016, 0.026], [-0.027, 0.036, -0.073], [0.044, -0.01, -0.036], [-0.056, 0.007, -0.026], [0.078, -0.022, -0.008], [-0.056, 0.02, -0.033], [-0.022, 0.052, -0.027], [-0.003, -0.039, 0.055], [-0.011, 0.069, 0.045], [0.011, -0.076, 0.062], [-0.032, -0.031, 0.005]],
 "forces": [[-2.571, -0.775, 0.126], [4.501, 0.209, -1.144], [-3.04, -2.543, -4.842], [4.242, -0.531, 5.377], [-0.642, 1.751, -4.891], [4.805, -2.224, 2.335], [-1.575, -0.213, 0.18], [-0.623, 0.684, -0.472], [-0.296, -1.207, 0.576], [0.778, 2.781, 1.087], [0.554, 0.204, 0.4], [0.483, 0.666, 2.402], [0.622, -2.856, 3.53], [-0.241, -1.839, -1.826], [-3.143, 3.935, -1.499], [0.017, 0.254, 0.327], [-0.284, 0.062, 0.357], [-0.547, 0.57, 1.152], [0.984, -0.06, 0.1], [0.117, -0.213, -0.929], [-2.265, 1.322, -1.253], [-0.177, -0.448, 1.088], [-1.672, 0.985, -0.924], [0.266, -0.407, 0.291], [-1.199, 0.683, -0.626], [-0.388, -1.1, 0.027], [0.067, -0.412, 0.216], [-0.417, -0.6, -1.288], [0.058, -0.858, 0.052], [0.671, 2.132, 0.003], [0.916, 0.048, 0.066]],
 "work": [[0.04], [0.071], [0.347], [0.383], [0.212], [0.135], [0.009], [0.024], [0.022], [0.058], [0.027], [0.023], [0.127], [0.021], [0.273], [-0.003], [0.001], [0.001], [0.003], [-0.005], [0.021], [0.045], [0.025], [0.013], [0.052], [0.001], [0.014], [0.023], [0.029], [0.077], [0.015]]}

Sum of the work: 2.084 eV. Energy above the relaxed shape: 2.133 eV